Calculated positions (Å), relaxed molecules. Atoms in no particular order

| atom | x (Å) | y (Å) | z (Å) |
| --- | --- | --- | --- |
| H1 | -2.755 | -0.511 | 2.394 |
| C2 | 1.109 | 1.786 | 0.408 |
| C3 | 0.016 | -1.655 | -0.433 |
| H4 | 2.080 | 0.993 | -1.965 |
| H5 | 0.359 | 1.777 | 1.196 |
| C6 | -2.232 | -0.662 | 0.358 |
| C7 | 2.369 | 0.402 | -1.083 |
| C8 | -0.775 | -0.778 | 0.518 |
| H9 | -2.607 | -0.683 | -0.660 |
| H10 | 2.031 | 2.207 | 0.807 |
| C11 | -3.095 | -0.531 | 1.367 |
| H12 | 0.855 | -2.188 | -0.013 |
| H13 | 3.299 | 0.807 | -0.689 |
| C14 | 0.138 | -0.171 | -0.512 |
| H15 | -4.157 | -0.446 | 1.190 |
| H16 | 2.541 | -0.625 | -1.398 |
| H17 | -0.531 | -2.170 | -1.209 |
| H18 | 0.753 | 2.439 | -0.402 |
| H19 | -0.400 | -0.737 | 1.531 |
| H20 | -0.351 | 0.321 | -1.356 |
| N21 | 1.351 | 0.427 | -0.047 |

Bonds of each atom but hydrogen, with their lengths:
C2: H5 1.088, H10 1.089, H18 1.100, N21 1.453
C3: C8 1.516, H12 1.079, C14 1.491, H17 1.080
C6: C8 1.470, H9 1.085, C11 1.334
C7: H4 1.100, H13 1.088, H16 1.088, N21 1.453
C8: C3 1.516, C6 1.470, C14 1.504, H19 1.081
C11: H1 1.082, C6 1.334, H15 1.080
C14: C3 1.491, C8 1.504, H20 1.092, N21 1.430
N21: C2 1.453, C7 1.453, C14 1.430

Double bond: C6=C11

SMILES: C=C[C@H]1C[C@@H]1N(C)C

Atoms in the order of the SMILES: C11, C6, C8, C3, C14, N21, C2, C7

---

| atom | x (Å) | y (Å) | z (Å) |
| --- | --- | --- | --- |
| C1 | -0.401 | 3.911 | -0.162 |
| C2 | -0.177 | 0.130 | -0.023 |
| C3 | 0.664 | -2.984 | 1.675 |
| S4 | 0.155 | -3.420 | -0.782 |
| H5 | -0.822 | 4.720 | 0.415 |
| H6 | 0.589 | -2.624 | 2.690 |
| H7 | 0.448 | 5.198 | -1.655 |
| C8 | 0.882 | 3.128 | -2.036 |
| H9 | 2.562 | -4.124 | 1.790 |
| C10 | 0.318 | 4.180 | -1.320 |
| C11 | -0.563 | 2.598 | 0.273 |
| H12 | -2.325 | -2.262 | 0.293 |
| H13 | -2.398 | 1.131 | 0.172 |
| H14 | 1.452 | 3.328 | -2.934 |
| H15 | -1.078 | 2.407 | 1.207 |
| C16 | 0.717 | 1.820 | -1.604 |
| C17 | -1.316 | -0.415 | 0.424 |
| H18 | 2.229 | -4.702 | -0.752 |
| H19 | 1.153 | 1.004 | -2.167 |
| C20 | 1.730 | -3.791 | 1.190 |
| C21 | 1.583 | -4.105 | -0.131 |
| O22 | -2.502 | 0.247 | 0.540 |
| C23 | -0.020 | 1.529 | -0.449 |
| H24 | 0.676 | -0.525 | -0.131 |
| C25 | -0.270 | -2.696 | 0.719 |
| C26 | -1.488 | -1.843 | 0.857 |
| H27 | -1.801 | -1.840 | 1.904 |

Bonds of each atom but hydrogen, with their lengths:
C1: H5 1.079, C10 1.389, C11 1.393
C2: C17 1.339, C23 1.471, H24 1.081
C3: H6 1.080, C20 1.422, C25 1.367
S4: C21 1.712, C25 1.720
C8: C10 1.392, H14 1.082, C16 1.387
C10: C1 1.389, H7 1.080, C8 1.392
C11: C1 1.393, H15 1.084, C23 1.400
C16: C8 1.387, H19 1.083, C23 1.401
C17: C2 1.339, O22 1.363, C26 1.502
C20: C3 1.422, H9 1.078, C21 1.366
C21: S4 1.712, H18 1.077, C20 1.366
O22: H13 0.963, C17 1.363
C23: C2 1.471, C11 1.400, C16 1.401
C25: C3 1.367, S4 1.720, C26 1.493
C26: H12 1.093, C17 1.502, C25 1.493, H27 1.093

Double bond: C2=C17
Aromatic bonds: C1:C10, C1:C11, C3:C20, C3:C25, S4:C21, S4:C25, C8:C10, C8:C16, C11:C23, C16:C23, C20:C21

C17=C2 Z: O22 and C23 on the same side

SMILES: O/C(=C\c1ccccc1)Cc1cccs1

Atoms in the order of the SMILES: O22, C17, C2, C23, C11, C1, C10, C8, C16, C26, C25, C3, C20, C21, S4

---

| atom | x (Å) | y (Å) | z (Å) |
| --- | --- | --- | --- |
| C1 | -2.586 | 0.848 | -0.123 |
| C2 | 2.432 | -1.683 | -1.217 |
| C3 | -0.308 | 0.242 | 0.425 |
| H4 | 2.668 | -1.900 | -2.253 |
| C5 | -1.305 | 2.231 | 1.388 |
| C6 | -1.501 | -0.007 | -0.255 |
| C7 | 0.894 | -0.635 | 0.241 |
| O8 | 1.490 | -2.674 | -0.771 |
| H9 | -1.240 | 3.100 | 2.025 |
| Cl10 | -3.831 | 3.028 | 0.870 |
| C11 | -2.478 | 1.963 | 0.698 |
| H12 | 3.337 | -1.774 | -0.613 |
| C13 | 1.737 | -0.348 | -1.002 |
| C14 | 0.585 | -2.121 | 0.075 |
| H15 | 1.529 | -0.566 | 1.130 |
| H16 | 1.081 | -0.120 | -1.842 |
| O17 | -0.289 | -2.757 | 0.583 |
| C18 | -0.228 | 1.365 | 1.245 |
| H19 | 2.435 | 0.476 | -0.870 |
| H20 | -1.596 | -0.886 | -0.877 |
| H21 | 0.688 | 1.568 | 1.785 |
| H22 | -3.512 | 0.650 | -0.642 |

Bonds of each atom but hydrogen, with their lengths:
C1: C6 1.388, C11 1.389, H22 1.080
C2: H4 1.084, O8 1.438, H12 1.092, C13 1.520
C3: C6 1.396, C7 1.499, C18 1.393
C5: H9 1.079, C11 1.387, C18 1.389
C6: C1 1.388, C3 1.396, H20 1.081
C7: C3 1.499, C13 1.529, C14 1.527, H15 1.095
O8: C2 1.438, C14 1.357
Cl10: C11 1.730
C11: C1 1.389, C5 1.387, Cl10 1.730
C13: C2 1.520, C7 1.529, H16 1.090, H19 1.088
C14: C7 1.527, O8 1.357, O17 1.194
O17: C14 1.194
C18: C3 1.393, C5 1.389, H21 1.083

Double bond: C14=O17
Aromatic bonds: C1:C6, C1:C11, C3:C6, C3:C18, C5:C11, C5:C18

SMILES: O=C1OCC[C@H]1c1ccc(Cl)cc1

Atoms in the order of the SMILES: O17, C14, O8, C2, C13, C7, C3, C6, C1, C11, Cl10, C5, C18

---

| atom | x (Å) | y (Å) | z (Å) |
| --- | --- | --- | --- |
| H1 | -0.603 | 0.049 | 2.336 |
| H2 | -1.187 | 0.566 | -1.945 |
| O3 | 1.558 | -3.167 | 1.551 |
| C4 | -1.703 | 1.269 | -1.292 |
| O5 | 0.315 | -1.219 | -0.585 |
| H6 | 1.505 | 1.432 | -0.574 |
| H7 | -2.773 | 2.307 | 1.605 |
| Si8 | -0.813 | 1.464 | 0.338 |
| H9 | 1.459 | 2.215 | 1.004 |
| H10 | 0.241 | -1.960 | -3.011 |
| H11 | 1.391 | -0.631 | 1.082 |
| O12 | 2.463 | -1.863 | -0.774 |
| H13 | 0.050 | -2.297 | 2.572 |
| H14 | -0.451 | -3.018 | 1.040 |
| H15 | 2.004 | -1.884 | -3.287 |
| H16 | -1.853 | 3.638 | 0.909 |
| H17 | -1.268 | 2.830 | 2.363 |
| C18 | 1.410 | -1.545 | -1.278 |
| H19 | 2.080 | -2.891 | 0.789 |
| C20 | 0.423 | -1.087 | 0.865 |
| H21 | -1.776 | 2.228 | -1.807 |
| C22 | 0.922 | 2.102 | 0.061 |
| H23 | -2.717 | 0.899 | -1.138 |
| H24 | 1.058 | -0.402 | -3.030 |
| C25 | -0.718 | -0.174 | 1.273 |
| C26 | -1.763 | 2.670 | 1.404 |
| H27 | -1.667 | -0.712 | 1.172 |
| C28 | 1.167 | -1.451 | -2.753 |
| C29 | 0.346 | -2.449 | 1.534 |
| H30 | 0.900 | 3.079 | -0.425 |

Bonds of each atom but hydrogen, with their lengths:
O3: H19 0.964, C29 1.409
C4: H2 1.089, Si8 1.867, H21 1.091, H23 1.090
O5: C18 1.336, C20 1.460
Si8: C4 1.867, C22 1.869, C25 1.888, C26 1.869
O12: C18 1.210
C18: O5 1.336, O12 1.210, C28 1.498
C20: O5 1.460, H11 1.092, C25 1.517, C29 1.519
C22: H6 1.092, Si8 1.869, H9 1.091, H30 1.091
C25: H1 1.092, Si8 1.888, C20 1.517, H27 1.096
C26: H7 1.092, Si8 1.869, H16 1.091, H17 1.091
C28: H10 1.088, H15 1.083, C18 1.498, H24 1.090
C29: O3 1.409, H13 1.090, H14 1.097, C20 1.519

Double bond: O12=C18

C20 [C@H]: H11, C29, C25 anticlockwise seen from O5

SMILES: CC(=O)O[C@H](CO)C[Si](C)(C)C

Atoms in the order of the SMILES: C28, C18, O12, O5, C20, C29, O3, C25, Si8, C22, C4, C26

---

| atom | x (Å) | y (Å) | z (Å) |
| --- | --- | --- | --- |
| H1 | -1.111 | 2.059 | 0.242 |
| H2 | 1.158 | -2.219 | -1.127 |
| C3 | 0.491 | -1.083 | 0.601 |
| O4 | 0.989 | -1.798 | 1.441 |
| C5 | 0.651 | -1.310 | -0.837 |
| C6 | 0.070 | 0.717 | 2.248 |
| H7 | 0.434 | -0.558 | -2.789 |
| C8 | 0.261 | -0.385 | -1.735 |
| N9 | 0.433 | 1.258 | 3.203 |
| C10 | -0.362 | 0.870 | -1.340 |
| C11 | -0.655 | 1.126 | -0.060 |
| C12 | -0.406 | 0.100 | 1.011 |
| H13 | -0.580 | 1.603 | -2.102 |
| H14 | -1.371 | -0.374 | 1.242 |

Bonds of each atom but hydrogen, with their lengths:
C3: O4 1.210, C5 1.465, C12 1.540
O4: C3 1.210
C5: H2 1.080, C3 1.465, C8 1.347
C6: N9 1.156, C12 1.462
C8: C5 1.347, H7 1.082, C10 1.456
N9: C6 1.156
C10: C8 1.456, C11 1.338, H13 1.080
C11: H1 1.081, C10 1.338, C12 1.504
C12: C3 1.540, C6 1.462, C11 1.504, H14 1.100

Double bonds: C3=O4, C5=C8, C10=C11
Triple bond: C6#N9

SMILES: N#C[C@H]1C=CC=CC1=O

Atoms in the order of the SMILES: N9, C6, C12, C11, C10, C8, C5, C3, O4

---

| atom | x (Å) | y (Å) | z (Å) |
| --- | --- | --- | --- |
| H1 | 1.471 | -2.725 | 1.990 |
| C2 | -3.305 | -0.455 | 0.317 |
| C3 | -0.857 | 0.723 | 0.937 |
| H4 | 2.763 | -1.414 | -0.987 |
| O5 | 2.068 | -0.543 | 1.817 |
| C6 | 1.901 | -0.888 | -0.570 |
| H7 | -4.254 | -0.910 | 0.070 |
| H8 | 2.530 | 1.994 | -2.445 |
| H9 | -3.676 | -0.438 | 2.437 |
| C10 | 2.024 | 0.596 | -0.770 |
| H11 | -2.650 | -0.332 | -1.733 |
| O12 | 1.484 | -2.559 | 1.038 |
| C13 | 1.901 | 1.164 | -2.164 |
| H14 | 0.681 | 2.382 | -0.748 |
| C15 | -2.982 | -0.189 | 1.648 |
| H16 | 0.098 | 1.157 | 1.191 |
| C17 | 0.816 | 1.396 | -1.173 |
| H18 | 1.666 | 0.467 | -2.956 |
| C19 | -2.417 | -0.137 | -0.697 |
| C20 | -1.193 | 0.453 | -0.384 |
| H21 | 2.711 | 1.090 | -0.099 |
| H22 | 1.022 | -1.285 | -1.077 |
| H23 | -1.493 | 0.600 | 2.974 |
| C24 | 1.828 | -1.266 | 0.885 |
| O25 | -0.378 | 0.725 | -1.451 |
| C26 | -1.760 | 0.395 | 1.947 |

Bonds of each atom but hydrogen, with their lengths:
C2: H7 1.081, C15 1.395, C19 1.385
C3: H16 1.079, C20 1.390, C26 1.394
O5: C24 1.204
C6: H4 1.093, C10 1.502, H22 1.090, C24 1.505
C10: C6 1.502, C13 1.510, C17 1.504, H21 1.080
O12: H1 0.966, C24 1.347
C13: H8 1.079, C10 1.510, C17 1.488, H18 1.081
C15: C2 1.395, H9 1.080, C26 1.387
C17: C10 1.504, C13 1.488, H14 1.082, O25 1.398
C19: C2 1.385, H11 1.080, C20 1.394
C20: C3 1.390, C19 1.394, O25 1.370
C24: O5 1.204, C6 1.505, O12 1.347
O25: C17 1.398, C20 1.370
C26: C3 1.394, C15 1.387, H23 1.081

Double bond: O5=C24
Aromatic bonds: C2:C15, C2:C19, C3:C20, C3:C26, C15:C26, C19:C20

SMILES: O=C(O)C[C@H]1C[C@H]1Oc1ccccc1

Atoms in the order of the SMILES: O5, C24, O12, C6, C10, C13, C17, O25, C20, C19, C2, C15, C26, C3

---

| atom | x (Å) | y (Å) | z (Å) |
| --- | --- | --- | --- |
| H1 | 1.947 | 2.909 | 0.045 |
| H2 | -3.981 | -3.037 | 2.830 |
| O3 | -0.450 | -0.216 | 0.205 |
| H4 | 1.849 | 0.030 | 0.647 |
| C5 | 3.003 | 1.124 | -0.627 |
| H6 | 3.999 | 1.567 | -0.601 |
| H7 | -2.631 | -1.368 | -0.881 |
| C8 | -0.222 | -0.439 | -1.127 |
| C9 | 1.975 | 2.206 | -0.776 |
| C10 | -2.168 | -1.884 | 2.922 |
| H11 | -0.457 | -1.432 | -1.487 |
| H12 | -0.380 | -0.696 | 2.692 |
| C13 | -3.412 | -2.280 | 0.905 |
| H14 | -4.262 | -2.711 | 0.394 |
| C15 | -2.488 | -1.533 | 0.177 |
| H16 | 2.958 | 0.471 | -1.509 |
| H17 | 0.561 | 0.247 | -2.905 |
| H18 | 3.431 | -0.355 | 0.725 |
| C19 | -1.398 | -0.982 | 0.837 |
| C20 | -3.258 | -2.459 | 2.273 |
| C21 | 1.616 | 2.734 | -2.132 |
| H22 | -2.042 | -2.013 | 3.987 |
| N23 | 2.785 | 0.417 | 0.634 |
| C24 | -1.235 | -1.147 | 2.208 |
| C25 | 0.626 | 1.878 | -1.391 |
| H26 | -0.213 | 2.388 | -0.937 |
| C27 | 0.330 | 0.511 | -1.882 |
| H28 | 1.411 | 3.788 | -2.240 |
| H29 | 2.107 | 2.277 | -2.982 |

Bonds of each atom but hydrogen, with their lengths:
O3: C8 1.370, C19 1.373
C5: H6 1.090, C9 1.500, H16 1.098, N23 1.462
C8: O3 1.370, H11 1.082, C27 1.333
C9: H1 1.081, C5 1.500, C21 1.499, C25 1.518
C10: C20 1.393, H22 1.080, C24 1.387
C13: H14 1.081, C15 1.393, C20 1.388
C15: H7 1.080, C13 1.393, C19 1.388
C19: O3 1.373, C15 1.388, C24 1.390
C20: H2 1.080, C10 1.393, C13 1.388
C21: C9 1.499, C25 1.504, H28 1.079, H29 1.083
N23: H4 1.013, C5 1.462, H18 1.011
C24: C10 1.387, H12 1.081, C19 1.390
C25: C9 1.518, C21 1.504, H26 1.082, C27 1.482
C27: C8 1.333, H17 1.081, C25 1.482

Double bond: C8=C27
Aromatic bonds: C10:C20, C10:C24, C13:C15, C13:C20, C15:C19, C19:C24

C27=C8 Z: C25 and O3 on the same side

SMILES: NC[C@H]1C[C@H]1/C=C\Oc1ccccc1

Atoms in the order of the SMILES: N23, C5, C9, C21, C25, C27, C8, O3, C19, C15, C13, C20, C10, C24

---

| atom | x (Å) | y (Å) | z (Å) |
| --- | --- | --- | --- |
| S1 | -1.764 | -0.768 | 0.547 |
| C2 | 1.720 | 1.132 | -0.134 |
| H3 | -5.356 | -0.116 | 0.936 |
| H4 | -3.083 | 1.097 | -2.214 |
| H5 | -4.939 | -2.153 | -0.252 |
| H6 | 3.085 | -1.966 | 1.726 |
| Si7 | -4.793 | -0.686 | -0.302 |
| C8 | -0.540 | 0.119 | -0.278 |
| C9 | -1.085 | 0.825 | -1.323 |
| C10 | 1.369 | -1.051 | 0.819 |
| C11 | -3.011 | -0.212 | -0.496 |
| H12 | 0.722 | -1.892 | 1.027 |
| C13 | 2.698 | -1.102 | 1.207 |
| C14 | 0.861 | 0.063 | 0.142 |
| H15 | 1.337 | 2.011 | -0.631 |
| C16 | -2.482 | 0.633 | -1.446 |
| H17 | 3.710 | 1.916 | 0.030 |
| C18 | 3.546 | -0.032 | 0.917 |
| C19 | 4.922 | -0.079 | 1.313 |
| N20 | 6.035 | -0.119 | 1.633 |
| H21 | -5.508 | -0.144 | -1.471 |
| C22 | 3.052 | 1.087 | 0.244 |
| H23 | -0.498 | 1.433 | -1.993 |

Bonds of each atom but hydrogen, with their lengths:
S1: C8 1.722, C11 1.718
C2: C14 1.399, H15 1.080, C22 1.385
Si7: H3 1.475, H5 1.475, C11 1.854, H21 1.474
C8: S1 1.722, C9 1.374, C14 1.464
C9: C8 1.374, C16 1.415, H23 1.078
C10: H12 1.081, C13 1.385, C14 1.399
C11: S1 1.718, Si7 1.854, C16 1.377
C13: H6 1.080, C10 1.385, C18 1.396
C14: C2 1.399, C8 1.464, C10 1.399
C16: H4 1.080, C9 1.415, C11 1.377
C18: C13 1.396, C19 1.433, C22 1.396
C19: C18 1.433, N20 1.159
N20: C19 1.159
C22: C2 1.385, H17 1.080, C18 1.396

Triple bond: C19#N20
Aromatic bonds: S1:C8, S1:C11, C2:C14, C2:C22, C8:C9, C9:C16, C10:C13, C10:C14, C11:C16, C13:C18, C18:C22

SMILES: N#Cc1ccc(-c2ccc([SiH3])s2)cc1

Atoms in the order of the SMILES: N20, C19, C18, C13, C10, C14, C8, C9, C16, C11, Si7, S1, C2, C22